Cube of single atoms of Mg and O, Mg17O2, computed

Start (Å):
Mg -0.01 0.01 -0.00
Mg 2.07 0.11 0.03
Mg 4.20 -0.00 -0.00
Mg 4.49 1.84 -0.07
Mg 4.37 3.93 -0.05
Mg 2.86 4.28 -0.14
Mg 0.73 4.23 0.05
Mg 0.11 3.08 0.00
Mg 0.05 -0.06 3.26
Mg 3.04 0.12 4.38
Mg 4.37 0.76 4.27
Mg 4.32 2.74 4.37
Mg 3.87 4.40 4.36
Mg 1.75 4.41 4.38
Mg -0.04 4.27 4.43
Mg 0.07 2.07 4.38
O 4.45 -0.12 2.15
Mg 4.29 4.37 2.07
O 0.05 4.33 2.03

Relaxed: Mg17O2
Energy released: 64.6 eV, ±2%

Relaxed positions (Å):
Mg -1.28 0.78 0.17
Mg 1.65 1.48 0.05
Mg 3.76 -0.06 1.83
Mg 4.55 2.55 0.56
Mg 4.89 5.41 -0.22
Mg 2.08 4.44 0.02
Mg -0.88 3.74 0.48
Mg -1.08 2.24 3.02
Mg 0.43 -0.19 2.41
Mg 2.35 -2.17 3.30
Mg 5.40 -0.87 4.17
Mg 5.25 2.07 3.96
Mg 3.32 4.57 4.54
Mg 3.10 6.24 2.08
Mg 0.51 4.98 2.88
Mg 2.38 2.51 2.75
O 4.10 -1.55 2.98
Mg 5.56 4.61 2.56
O -1.04 4.01 2.37

Heated to 2200 K, 1.5 ps at each temperature: Mg12O2 and 5 Mg


Fish of single atoms of Li, Li14

Start (Å):
Li (3.37, 0.84, 0.02); Li (1.89, 1.58, -0.06); Li (0.14, 2.36, -0.04); Li (-1.06, 1.58, -0.00); Li (-2.34, 0.28, 0.03); Li (-3.72, -0.84, 0.05); Li (-4.99, -1.76, 0.00); Li (-5.01, -0.02, 0.00); Li (-4.94, 1.84, 0.01); Li (-3.72, 0.80, 0.05); Li (-1.13, -1.51, 0.02); Li (0.20, -2.34, -0.03); Li (1.89, -1.47, -0.12); Li (3.44, -0.82, 0.03)

Relaxed: Li14
Energy released: 2912 kJ/mol, ±2%

Relaxed positions (Å):
Li 3.14 -0.12 0.02
Li 0.88 1.75 -0.79
Li -0.91 4.18 -1.08
Li -1.70 1.77 0.69
Li -1.75 1.35 -2.01
Li -2.12 -0.97 -0.46
Li -4.29 -2.74 0.67
Li -4.42 0.35 0.09
Li -3.75 3.13 -0.83
Li -2.54 -0.77 2.24
Li 0.30 -0.36 1.21
Li -1.16 -3.14 0.86
Li 0.56 -1.14 -1.38
Li 1.82 -2.76 0.72

Heated to 2200 K, 1.5 ps at each temperature: Li9, Li3 and 2 Li


Ladder of single atoms of H and N, H8N8

Start (Å):
H 0.02 0.96 -0.03
N -0.08 2.01 -0.04
H 0.10 3.06 -0.15
N 0.03 3.92 -0.02
H 0.08 4.96 0.00
N 0.03 5.97 0.07
H 2.12 0.05 -0.02
N 2.10 1.10 -0.06
H 1.97 1.98 -0.07
N 2.05 2.94 -0.12
H 2.13 3.91 -0.05
N 2.08 5.06 0.03
H 2.06 6.01 -0.04
N 1.02 1.07 0.05
H 1.01 3.12 0.07
N 1.12 5.05 0.08

Relaxed: H3N3, H2N4 and H3N
Energy released: 920 kcal/mol, ±2%

Heated to 2200 K, 1.5 ps at each temperature: H3N3, H3N (ammonia), 2 N2 and 2 H


Star of single atoms of Be and O, Be10O11

Start (Å):
O -0.00 5.16 -0.01
Be -0.42 3.63 0.06
O -0.95 2.31 0.02
Be -1.34 0.89 -0.09
O -1.80 -0.46 -0.03
Be -2.26 -1.88 -0.07
O -2.81 -3.28 -0.07
Be -1.44 -2.88 0.03
O -0.18 -2.05 -0.05
Be 0.98 -1.25 -0.04
O 2.27 -0.27 -0.04
Be 3.45 0.58 0.00
O 4.69 1.43 -0.03
Be 2.23 1.65 -0.00
O 0.80 1.61 0.09
Be -2.24 1.64 0.03
O -3.69 1.63 -0.02
Be -3.48 0.51 -0.01
O 1.33 -2.96 0.01
Be 2.55 -3.85 -0.08
O 2.24 -1.91 0.05

Relaxed: Be10O11
Energy released: 4214 kJ/mol, ±2%

Relaxed positions (Å):
O (0.54, 4.53, 0.03); Be (-0.06, 3.17, 0.01); O (-1.60, 2.79, 0.01); Be (-1.00, 1.31, -0.03); O (-2.00, 0.12, -0.03); Be (-1.44, -1.33, -0.05); O (-1.93, -2.73, 0.07); Be (-0.47, -2.97, 0.01); O (0.11, -1.51, -0.16); Be (1.57, -1.56, -0.04); O (2.52, -0.41, -0.03); Be (3.65, 0.51, -0.01); O (3.29, 1.88, -0.01); Be (1.92, 1.24, -0.03); O (0.48, 1.68, -0.03); Be (-3.04, 2.77, 0.06); O (-4.12, 1.83, 0.09); Be (-3.39, 0.61, 0.04); O (0.76, -3.99, 0.14); Be (2.10, -4.58, -0.39); O (2.04, -3.11, 0.12)


Star of single atoms of Mg and O, Mg10O11

Start (Å):
O (-0.12, 7.63, 0.04); Mg (-0.70, 5.65, 0.11); O (-1.30, 3.40, 0.04); Mg (-2.02, 1.43, -0.08); O (-2.74, -0.82, -0.01); Mg (-3.46, -2.92, -0.00); O (-4.09, -4.97, -0.04); Mg (-1.99, -4.41, 0.08); O (-0.25, -3.04, -0.02); Mg (1.57, -1.76, -0.04); O (3.36, -0.60, 0.04); Mg (5.21, 0.76, -0.05); O (7.06, 2.16, 0.07); Mg (3.35, 2.39, -0.08); O (1.23, 2.22, 0.01); Mg (-3.36, 2.32, 0.00); O (-5.58, 2.43, -0.08); Mg (-5.16, 0.79, -0.01); O (2.05, -4.35, -0.05); Mg (3.89, -5.66, 0.09); O (3.47, -2.89, -0.00)

Relaxed: Mg10O11
Energy released: 3971 kJ/mol, ±2%

Relaxed positions (Å):
O (0.76, 5.65, 0.01); Mg (0.17, 3.87, 0.00); O (-1.68, 3.35, 0.05); Mg (-1.10, 1.50, -0.01); O (-2.53, 0.24, -0.03); Mg (-1.98, -1.58, -0.03); O (-2.49, -3.35, 0.02); Mg (-0.69, -3.74, 0.03); O (-0.09, -1.89, -0.01); Mg (1.74, -1.97, -0.01); O (3.01, -0.63, -0.05); Mg (4.68, 0.17, -0.10); O (4.25, 1.91, -0.13); Mg (2.45, 1.33, -0.08); O (0.72, 2.03, -0.05); Mg (-3.45, 3.75, 0.09); O (-4.87, 2.63, 0.07); Mg (-4.22, 0.96, 0.01); O (0.94, -4.81, 0.07); Mg (2.61, -5.76, 0.12); O (2.19, -3.89, 0.05)


Star of single atoms of Na, Na20

Start (Å):
Na (-0.74, 6.31, -0.06); Na (-1.48, 3.84, -0.03); Na (-2.22, 1.53, -0.08); Na (-2.99, -0.81, -0.03); Na (-3.81, -3.08, 0.04); Na (-4.73, -5.61, -0.02); Na (-2.24, -5.03, 0.02); Na (-0.21, -3.50, -0.07); Na (1.72, -1.98, -0.07); Na (3.77, -0.54, -0.10); Na (5.80, 0.92, 0.02); Na (7.80, 2.42, 0.05); Na (3.75, 2.68, -0.01); Na (1.22, 2.70, 0.12); Na (-3.69, 2.68, -0.07); Na (-6.17, 2.69, 0.03); Na (-5.82, 0.86, -0.04); Na (2.31, -4.90, -0.13); Na (4.23, -6.47, 0.04); Na (3.76, -3.17, -0.06)

Relaxed: Na20
Energy released: 16.8 eV, ±2%

Heated to 2200 K, 1.5 ps at each temperature: Na13, 3 Na2 and Na